Calculated geometry (gas phase, Å, at the energy minimum):

35
C11H23N
C 0.59 -1.50 0.25
C -1.47 0.75 1.05
C 1.00 -0.56 -2.74
H -2.06 0.95 0.16
H 0.62 -0.52 -3.76
H 0.12 1.93 0.33
C -1.32 -0.82 -1.93
H 1.00 -2.19 -0.49
C 0.01 0.92 0.72
N -1.90 1.72 2.07
C -0.04 -0.00 -1.76
H 0.59 2.06 -2.03
C 0.56 -0.08 -0.32
H 1.55 -0.61 3.45
H -2.11 -0.51 -1.25
H 0.55 1.55 2.72
H 1.90 1.11 1.71
H -0.09 -0.87 2.90
C 1.42 -1.58 1.53
H 1.61 0.22 -0.44
H -1.53 1.47 2.97
C 0.91 -0.58 2.57
C 0.88 0.82 1.98
H -0.43 -1.84 0.46
C -0.30 1.45 -2.16
H -1.10 1.90 -1.57
H 1.26 -1.59 -2.52
H -0.60 1.50 -3.21
H -1.69 -0.71 -2.95
H -1.69 -0.29 1.34
H 1.92 0.03 -2.70
H -2.91 1.70 2.16
H 1.40 -2.59 1.93
H 2.46 -1.34 1.29
H -1.13 -1.88 -1.77

Structure: CC(C)(C)[C@@H]1CCCC[C@@H]1CN